## Geometry (computed, gas phase, Å, at the energy minimum)

20
C8H11N
H 0.8756 1.1318 0.6586
C -1.2356 1.4548 0.8531
H -0.9589 -0.1030 -1.4538
H -2.1249 1.5128 0.2224
C 1.0848 -0.9399 -1.0894
H -1.3861 0.6456 1.5687
H 1.9628 -1.0505 -1.6974
H -1.0001 -2.8434 0.6627
C -0.0097 -2.4279 0.8543
C -0.1189 -0.0905 -0.7563
H 1.1362 2.2216 -1.5545
H -1.1606 2.3893 1.4089
C 0.2304 2.3711 -0.9673
H 0.3186 3.3196 -0.4378
N 1.7503 -4.3677 0.8400
C 0.0056 1.2155 0.0003
C 0.3117 -1.3942 -0.1556
C 0.9706 -3.5150 0.8539
H -0.0428 -1.9822 1.8495
H -0.6092 2.4520 -1.6603
SMILES: CC(C)[C@H]1C=C1CC#N

24
C5H13BN2O3
C -0.9909 1.7447 -0.0263
H 2.1653 -2.6607 0.0546
H 1.3449 -1.4751 -2.4630
H 1.9005 -3.5046 -1.4964
H -0.8399 -0.5933 -1.2653
H -1.3167 -2.1993 0.5367
H 1.8359 -0.2021 0.1253
H 1.3387 0.5928 -1.3653
C 1.5770 -2.6795 -0.8694
N 1.7812 -1.4346 -1.5507
C 1.2364 -0.3204 -0.7813
H -0.1329 2.0674 -0.6224
O -0.7317 2.5997 2.3552
H -0.3056 1.7337 2.3629
O -1.8185 4.0068 0.8041
O 0.2187 -2.9465 -0.5409
H -1.5044 0.0968 1.0390
N -0.6686 0.4458 0.5824
B -1.1987 2.8337 1.0993
H -1.8364 1.6944 -0.7223
H 0.2862 -1.8998 1.2420
C -0.2124 -0.5654 -0.3621
H -1.8427 4.5984 1.5593
C -0.2854 -1.9331 0.3045
SMILES: OB(O)CN[C@H]1CNCOC1

15
C5H6FNO2
H -0.0164 0.6262 -1.7387
O 0.2441 1.1009 0.7398
N 0.2774 -1.4250 -1.9108
C -2.7672 -0.5218 -0.5765
F 2.1134 2.0157 1.6048
C 0.5985 -0.0702 0.1577
C 0.9281 1.4193 1.9211
H -3.7992 -0.6317 -0.3531
C -0.1731 -0.2797 -1.1482
H 1.2871 -1.4051 -1.9791
C -1.6017 -0.3909 -0.8465
H 1.1394 0.5231 2.4961
H 0.3084 2.1357 2.4484
O 1.4182 -0.8242 0.5950
H 0.0430 -2.2724 -1.4101
SMILES: C#C[C@H](N)C(=O)OCF

19
C6H11NO
C 0.7640 0.1569 -0.9697
H 2.2780 -1.3760 -1.1549
H -0.0546 -0.3671 2.2378
H -0.9649 -1.0429 0.8817
H 2.0668 -1.1188 1.2675
H -1.5127 1.7923 1.0479
C -0.0230 -0.5737 1.1696
C -1.0574 1.5490 0.0875
C 1.1599 -1.4660 0.7690
H 1.0129 -2.5089 1.0397
H 0.6110 -1.9224 -1.2864
C 1.2800 -1.2532 -0.7402
H 0.9564 1.3030 0.7859
C 0.1709 0.6877 0.3306
H -2.9371 1.2639 -0.6705
H -1.7484 0.8241 -1.6837
H -0.7436 2.4877 -0.3774
N -2.0349 0.8120 -0.7132
O 0.7766 0.7525 -2.0214
SMILES: NC[C@H]1CCCC1=O

31
C10H17F3O
H 0.3551 1.3133 -2.2990
H -1.3841 -0.0025 -1.3705
F -0.4281 -3.4588 1.7964
C -1.0512 0.8467 -0.7663
H -0.7932 1.2248 1.3480
H -3.0439 1.6840 -0.8060
H -2.1107 0.1275 0.9741
C 1.2630 -0.4828 0.5241
F -2.2961 -2.4243 1.6011
C -0.1649 -0.7704 0.9655
H -1.9655 2.3504 -2.0329
C -1.2410 -2.8740 0.9032
H -1.8007 2.8413 -0.3464
C 2.1887 -1.6645 0.7704
H 1.5957 0.3528 1.1482
O -0.6379 -1.9200 0.2007
H 2.3132 0.1878 -1.2272
H 0.3869 3.3206 -0.9226
C -1.0923 0.4002 0.6946
H -0.1781 -1.0414 2.0217
H 1.9839 2.5838 -0.9119
C 1.2848 -0.0416 -0.9383
H 3.2149 -1.4001 0.5177
H 0.9328 2.4263 0.4888
F -1.6687 -3.8084 0.0692
H 2.1647 -1.9781 1.8143
H 0.9620 -0.8845 -1.5550
C 0.9480 2.4448 -0.6010
H 1.8976 -2.5157 0.1565
C -2.0188 1.9979 -1.0022
C 0.3837 1.1651 -1.2152
SMILES: C[C@H]1C[C@H](C)[C@H](C)C[C@H]1OC(F)(F)F